Conformers (computed, isolated molecules, atoms numbered as in the SMILES, hydrogens last, machine-learned potential, ±0.4 kJ/mol)

C#Cc1nonc1/C(=C\O)OC:

| conformer | shape | relative energy (kJ/mol) |
| --- | --- | --- |
| 1 | N6-C7-C8-C9 5°; C8-C9-O10-H15 -2°; C7-C8-O11-C12 85°; hydrogen bond O10-H···N6 1.90 Å | 0.00 |
| 2 | N6-C7-C8-C9 -1°; C8-C9-O10-H15 0°; C7-C8-O11-C12 -180°; hydrogen bond O10-H···N6 1.88 Å | 0.55 |
| 3 | N6-C7-C8-C9 157°; C8-C9-O10-H15 14°; C7-C8-O11-C12 -71° | 22.70 |
| 4 | N6-C7-C8-C9 -133°; C8-C9-O10-H15 -128°; C7-C8-O11-C12 -179° | 28.91 |

C#Cc1nsc(/C=N/c2nc(C(=O)O)c(CC)nc2N)n1:

| conformer | shape | relative energy (kJ/mol) |
| --- | --- | --- |
| 1 | S5-C6-C7-N8 -1°; C7-N8-C9-N10 -16°; N10-C11-C12-O13 -178°; C11-C12-O14-H24 -1°; C11-C15-C16-C17 -83°; hydrogen bond O14-H···N10 1.97 Å | 0.00 |
| 2 | S5-C6-C7-N8 1°; C7-N8-C9-N10 8°; N10-C11-C12-O13 -167°; C11-C12-O14-H24 -179°; C11-C15-C16-C17 -89° | 6.64 |
| 3 | S5-C6-C7-N8 0°; C7-N8-C9-N10 6°; N10-C11-C12-O13 178°; C11-C12-O14-H24 -180°; C11-C15-C16-C17 -179° | 9.62 |

C#Cc1nsc(N(CC)C(=O)[C@H]2[C@H](C(=O)O)[C@@H]2S(N)(=O)=O)n1:

| conformer | shape | relative energy (kJ/mol) |
| --- | --- | --- |
| 1 | S5-C6-N7-C8 177°; C6-N7-C8-C9 -91°; C6-N7-C10-O11 -4°; N7-C10-C12-C13 164°; C12-C13-C14-O15 -137°; hydrogen bond N19-H···O15 2.16 Å | 0.00 |
| 2 | S5-C6-N7-C8 178°; C6-N7-C8-C9 89°; C6-N7-C10-O11 5°; N7-C10-C12-C13 165°; C12-C13-C14-O15 -135°; hydrogen bond N19-H···O15 2.23 Å | 2.79 |
| 3 | S5-C6-N7-C8 176°; C6-N7-C8-C9 -91°; C6-N7-C10-O11 -3°; N7-C10-C12-C13 168°; C12-C13-C14-O15 -21°; hydrogen bond N19-H···O15 2.19 Å | 8.70 |
| 4 | S5-C6-N7-C8 -18°; C6-N7-C8-C9 -81°; C6-N7-C10-O11 161°; N7-C10-C12-C13 121°; C12-C13-C14-O15 -137°; hydrogen bond O16-H···N22 1.93 Å; hydrogen bond N19-H···O15 2.07 Å | 13.71 |
| 5 | S5-C6-N7-C8 -179°; C6-N7-C8-C9 -89°; C6-N7-C10-O11 -5°; N7-C10-C12-C13 134°; C12-C13-C14-O15 -156° | 18.86 |

C#Cc1nsc(N(CC)C(=O)[C@H]2[C@@H](C(=O)O)[C@H]2S(N)(=O)=O)n1:

| conformer | shape | relative energy (kJ/mol) |
| --- | --- | --- |
| 1 | S5-C6-N7-C8 -17°; C6-N7-C8-C9 -87°; C6-N7-C10-O11 170°; N7-C10-C12-C13 -140°; C12-C13-C14-O15 141°; hydrogen bond O16-H···O11 1.72 Å; hydrogen bond N19-H···O15 2.11 Å | 0.00 |
| 2 | S5-C6-N7-C8 11°; C6-N7-C8-C9 -92°; C6-N7-C10-O11 -180°; N7-C10-C12-C13 74°; C12-C13-C14-O15 -29°; hydrogen bond N19-H···O11 2.09 Å | 11.51 |
| 3 | S5-C6-N7-C8 174°; C6-N7-C8-C9 89°; C6-N7-C10-O11 4°; N7-C10-C12-C13 172°; C12-C13-C14-O15 -71°; hydrogen bond N19-H···O11 2.07 Å | 12.15 |
| 4 | S5-C6-N7-C8 -180°; C6-N7-C8-C9 -82°; C6-N7-C10-O11 0°; N7-C10-C12-C13 85°; C12-C13-C14-O15 -47°; hydrogen bond O16-H···O20 2.00 Å; hydrogen bond N19-H···O11 2.09 Å | 13.09 |
| 5 | S5-C6-N7-C8 -8°; C6-N7-C8-C9 -92°; C6-N7-C10-O11 178°; N7-C10-C12-C13 -153°; C12-C13-C14-O15 86°; hydrogen bond N19-H···O15 2.13 Å | 14.43 |

C#Cc1nsc(N(CC)C(=O)[C@H]2[C@@H](C(=O)O)[C@@H]2S(N)(=O)=O)n1:

| conformer | shape | relative energy (kJ/mol) |
| --- | --- | --- |
| 1 | S5-C6-N7-C8 179°; C6-N7-C8-C9 -78°; C6-N7-C10-O11 0°; N7-C10-C12-C13 -144°; C12-C13-C14-O15 56° | 0.00 |
| 2 | S5-C6-N7-C8 -178°; C6-N7-C8-C9 83°; C6-N7-C10-O11 3°; N7-C10-C12-C13 -157°; C12-C13-C14-O15 70° | 2.43 |
| 3 | S5-C6-N7-C8 179°; C6-N7-C8-C9 -83°; C6-N7-C10-O11 -1°; N7-C10-C12-C13 86°; C12-C13-C14-O15 -134° | 5.03 |
| 4 | S5-C6-N7-C8 -177°; C6-N7-C8-C9 91°; C6-N7-C10-O11 4°; N7-C10-C12-C13 135°; C12-C13-C14-O15 -70° | 7.47 |
| 5 | S5-C6-N7-C8 177°; C6-N7-C8-C9 -78°; C6-N7-C10-O11 1°; N7-C10-C12-C13 -151°; C12-C13-C14-O15 -124° | 11.31 |

C#Cc1nscc1O[C@H]1CNc2ccsc2[C@H](Cc2ccco2)C1:

| conformer | shape | relative energy (kJ/mol) |
| --- | --- | --- |
| 1 | C6-C7-O8-C9 1°; C7-O8-C9-C10 81°; C16-C17-C18-C19 -176°; C17-C18-C19-C20 120° | 0.00 |
| 2 | C6-C7-O8-C9 -4°; C7-O8-C9-C10 160°; C16-C17-C18-C19 176°; C17-C18-C19-C20 -71° | 5.08 |
| 3 | C6-C7-O8-C9 -7°; C7-O8-C9-C10 162°; C16-C17-C18-C19 70°; C17-C18-C19-C20 36° | 11.34 |
| 4 | C6-C7-O8-C9 10°; C7-O8-C9-C10 72°; C16-C17-C18-C19 174°; C17-C18-C19-C20 -69° | 12.45 |
| 5 | C6-C7-O8-C9 112°; C7-O8-C9-C10 -177°; C16-C17-C18-C19 79°; C17-C18-C19-C20 -124° | 13.45 |